**Enthalpies of isomers (computed, gas phase, 298.15 K, machine-learned potential, ±0.9 kJ/mol)**

C10H14O2

| isomer | ΔH relative to the lowest isomer listed (kJ/mol) |
| --- | --- |
| O=C(O)C/C=C/C=C/C1CCC1 | 0.0 |
| O=C(O)C/C=C\C=C\C1CCC1 | 4.6 |
| O=C(O)C/C=C/C=C\C1CCC1 | 5.7 |
| O=C(O)C/C=C\C=C/C1CCC1 | 10.1 |

C6H12ClN

| isomer | ΔH relative to the lowest isomer listed (kJ/mol) |
| --- | --- |
| CN(C)C/C=C/CCl | 0.0 |
| CN(C)C/C=C\CCl | 6.3 |

C14H23NO5

| isomer | ΔH relative to the lowest isomer listed (kJ/mol) |
| --- | --- |
| O=C(O)[C@H]1CC[C@H](OCC2CCCCC2)[C@@H]([N+](=O)[O-])C1 | 0.0 |
| O=C(O)[C@H]1CC[C@@H](OCC2CCCCC2)[C@@H]([N+](=O)[O-])C1 | 12.9 |
| O=C(O)[C@H]1CC[C@@H](OCC2CCCCC2)[C@H]([N+](=O)[O-])C1 | 15.8 |
| O=C(O)[C@H]1CC[C@H](OCC2CCCCC2)[C@H]([N+](=O)[O-])C1 | 26.2 |